Computed isomers (isolated molecules, 298.15 K):

C6H3N3O2 (±0.02 eV)

isomer	enthalpy above the lowest of these (eV)
N#Cc1cc(C(=O)O)ncn1	0.000
N#Cc1ccnc(OC=O)n1	0.521
N#Cc1cnnc(C(=O)O)c1	0.891
C#Cc1nncc(C(=O)O)n1	2.598

C7H5NO2 (±0.009 eV)

isomer	enthalpy above the lowest of these (eV)
C#C[C@H]1C[C@H](C#N)OC1=O	0.000
C#C[C@H]1C[C@@H](C#N)OC1=O	0.033